# Conformers, computed (isolated molecules, atoms numbered as in the SMILES, hydrogens last, ±0.4 kJ/mol)

## C=Cc1c([N+](=O)[O-])[nH]c2cncnc12

conformer  shape                             relative energy (kJ/mol)
1          C1-C2-C3-C4 180°; C3-C4-N5-O6 1°  0.0
2          C1-C2-C3-C4 1°; C3-C4-N5-O6 0°    11.4

## N#Cc1ccc(NC(=O)NC2CC2)cc1

conformer  shape                                                                        relative energy (kJ/mol)
1          C5-C6-N7-C8 177°; C6-N7-C8-O9 1°; N7-C8-N10-C11 -18°; C8-N10-C11-C12 82°     0.0
2          C5-C6-N7-C8 13°; C6-N7-C8-O9 1°; N7-C8-N10-C11 174°; C8-N10-C11-C12 152°     8.8
3          C5-C6-N7-C8 34°; C6-N7-C8-O9 -173°; N7-C8-N10-C11 172°; C8-N10-C11-C12 153°  14.4
4          C5-C6-N7-C8 -49°; C6-N7-C8-O9 -178°; N7-C8-N10-C11 178°; C8-N10-C11-C12 74°  17.9

## C=CO/N=C/[C@@H]1CSCC[C@H]1C

conformer  shape                                                                                              relative energy (kJ/mol)
1          C1-C2-O3-N4 180°; C2-O3-N4-C5 180°; N4-C5-C6-C7 -113°; C5 on C6 equatorial; C12 on C11 equatorial  0.0
2          C1-C2-O3-N4 0°; C2-O3-N4-C5 179°; N4-C5-C6-C7 -112°; C5 on C6 equatorial; C12 on C11 equatorial    1.2
3          C1-C2-O3-N4 -179°; C2-O3-N4-C5 179°; N4-C5-C6-C7 16°; C5 on C6 equatorial; C12 on C11 equatorial   3.4
4          C1-C2-O3-N4 -180°; C2-O3-N4-C5 -178°; N4-C5-C6-C7 -124°; C5 on C6 axial; C12 on C11 axial          8.7
5          C1-C2-O3-N4 179°; C2-O3-N4-C5 179°; N4-C5-C6-C7 144°; C5 on C6 axial; C12 on C11 axial             9.6

## C=C(C)[C@@H]1CC(=O)OC1=O

conformer  shape              relative energy (kJ/mol)
1          C1-C2-C4-C5 16°    0.0
2          C1-C2-C4-C5 -115°  0.4
3          C1-C2-C4-C5 4°     2.8
4          C1-C2-C4-C5 113°   3.7

## CC(C)(C)[C@@]1(C)C[C@](C)(C(F)F)CCN1

conformer  shape                                                                                                           relative energy (kJ/mol)
1          C1-C2-C5-C6 173°; C7-C8-C10-F11 54°; C2 on C5 equatorial; C6 on C5 axial; C9 on C8 equatorial; C10 on C8 axial  0.0
2          C1-C2-C5-C6 167°; C7-C8-C10-F11 54°; C2 on C5 equatorial; C6 on C5 axial; C9 on C8 equatorial; C10 on C8 axial  1.0
3          C1-C2-C5-C6 170°; C7-C8-C10-F11 -73°                                                                            7.1
4          C1-C2-C5-C6 -66°; C7-C8-C10-F11 57°                                                                             9.0
5          C1-C2-C5-C6 167°; C7-C8-C10-F11 170°                                                                            9.7

## NC[N@@]1C[C@H]1CC(=O)O

conformer  shape                                                                                                                       relative energy (kJ/mol)
1          H10-N1-C2-N3 -179°; N1-C2-N3-C4 -151°; C4-C5-C6-C7 169°; C5-C6-C7-O8 115°; C6-C7-O9-H19 0°; hydrogen bond O9-H···N1 1.78 Å  0.0
2          H10-N1-C2-N3 -63°; N1-C2-N3-C4 95°; C4-C5-C6-C7 150°; C5-C6-C7-O8 7°; C6-C7-O9-H19 -179°                                    10.7
3          H10-N1-C2-N3 -64°; N1-C2-N3-C4 94°; C4-C5-C6-C7 -96°; C5-C6-C7-O8 -1°; C6-C7-O9-H19 179°                                    11.6
4          H10-N1-C2-N3 -64°; N1-C2-N3-C4 93°; C4-C5-C6-C7 148°; C5-C6-C7-O8 -115°; C6-C7-O9-H19 -178°                                 12.2
5          H10-N1-C2-N3 -58°; N1-C2-N3-C4 -165°; C4-C5-C6-C7 170°; C5-C6-C7-O8 131°; C6-C7-O9-H19 -180°                                13.2